Distorted molecules, computed positions (Å) and forces (eV/Å, ±0.009). Atoms in the order of the SMILES, hydrogens last

FC(F)(F)c1ccc(Cc2ccccc2)cc1:

Energy above the relaxed shape: 0.152 eV

atom,x (Å),y (Å),z (Å),Fx (eV/Å),Fy (eV/Å),Fz (eV/Å)
F1,-1.334,-0.788,5.079,0.006,0.003,-0.012
C2,-0.474,-1.434,4.285,-0.017,0.000,0.024
F3,-0.680,-2.747,4.479,0.001,-0.006,-0.001
F4,0.759,-1.171,4.732,0.013,0.007,0.002
C5,-0.640,-1.057,2.845,-0.013,-0.003,-0.025
C6,-1.854,-0.565,2.384,0.024,-0.002,0.000
C7,-2.005,-0.268,1.035,-0.006,0.012,-0.012
C8,-0.959,-0.460,0.136,0.008,-0.008,-0.002
C9,-1.146,-0.169,-1.335,-0.007,-0.017,-0.006
C10,0.022,0.544,-1.964,0.010,0.005,-0.009
C11,0.789,-0.066,-2.953,-0.020,0.104,0.068
C12,1.874,0.596,-3.524,-2.007,1.667,2.635
C13,2.202,1.879,-3.107,-0.072,0.011,0.066
C14,1.443,2.498,-2.117,0.036,0.026,-0.024
C15,0.363,1.835,-1.551,-0.019,-0.037,0.010
C16,0.257,-0.949,0.618,-0.012,0.010,-0.046
C17,0.418,-1.250,1.961,0.004,-0.010,0.040
H18,-2.670,-0.406,3.073,-0.015,0.001,0.016
H19,-2.949,0.122,0.677,0.009,-0.007,0.006
H20,-1.314,-1.111,-1.864,0.001,0.018,0.013
H21,-2.053,0.425,-1.461,-0.004,0.001,0.000
H22,0.535,-1.065,-3.281,-0.004,-0.029,-0.011
H23,2.411,0.147,-4.231,2.083,-1.738,-2.737
H24,3.042,2.396,-3.550,0.005,-0.004,-0.001
H25,1.694,3.497,-1.788,-0.008,0.000,0.006
H26,-0.220,2.316,-0.776,0.005,-0.003,-0.006
H27,1.085,-1.084,-0.066,-0.004,0.002,0.008
H28,1.363,-1.626,2.326,0.005,-0.001,-0.001

Bond to hydrogen, length, relaxed length, force on H away from its neighbour:
C6–H18 1.080 1.080 0.022
C7–H19 1.082 1.082 -0.012
C9–H20 1.093 1.093 -0.022
C9–H21 1.091 1.091 0.004
C11–H22 1.082 1.082 0.031
C12–H23 0.995 1.081 3.854
C13–H24 1.081 1.081 0.002
C14–H25 1.081 1.081 0.000
C15–H26 1.083 1.083 -0.008
C16–H27 1.082 1.082 -0.008
C17–H28 1.081 1.081 0.004

CC(=O)/C=N/OC(=O)C[S@@](C)=O:

Energy above the relaxed shape: 11.008 eV

atom,x (Å),y (Å),z (Å),Fx (eV/Å),Fy (eV/Å),Fz (eV/Å)
C1,1.900,2.363,1.348,-6.944,-2.990,-1.173
C2,1.318,2.743,-0.059,1.980,9.342,-0.288
O3,1.714,4.006,-0.532,-1.683,-6.423,1.711
C4,0.150,2.238,-0.764,5.092,-6.682,14.418
N5,-0.501,1.238,-0.133,2.915,0.906,1.381
O6,-1.482,0.695,-0.917,-1.482,2.455,-3.241
C7,-1.985,-0.444,-0.544,8.559,-0.027,8.489
O8,-2.696,-1.237,-0.860,-9.471,-4.108,-7.788
C9,-1.301,-1.223,0.639,3.110,-0.201,2.478
S10,0.369,-2.083,0.376,-0.352,2.023,-2.784
C11,-0.383,-3.191,-1.011,25.544,11.423,-12.865
O12,1.301,-1.065,-0.286,-0.840,-1.505,0.925
H13,2.578,2.916,1.843,2.751,2.083,0.351
H14,2.101,1.328,1.101,0.651,-0.555,1.205
H15,0.947,2.385,2.230,2.318,-0.402,-2.866
H16,-0.334,2.338,-1.468,-6.616,3.869,-13.735
H17,-1.817,-2.213,0.927,-0.074,2.167,-0.270
H18,-0.958,-0.626,1.487,-0.645,-0.063,0.355
H19,-0.546,-2.566,-1.792,-1.029,1.462,-2.178
H20,-0.900,-3.557,-0.572,-20.120,-14.455,15.352
H21,0.712,-3.867,-1.254,-3.665,1.679,0.524

Bond to hydrogen, length, relaxed length, force on H away from its neighbour:
C1–H13 1.005 1.085 3.174
C1–H14 1.083 1.090 0.376
C1–H15 1.299 1.089 -3.654
C4–H16 0.860 1.085 15.414
C9–H17 1.153 1.088 -1.895
C9–H18 1.092 1.083 0.039
C11–H19 1.013 1.087 2.745
C11–H20 0.771 1.089 29.106
C11–H21 1.310 1.088 -4.028